## Effects of one substituent, computed (isolated molecules, 298.15 K, machine-learned potential, ±2 kJ/mol)

### Bond dissociation enthalpy

{"substituent": "dimethylamino", "molecule": "CN(C)c1cnc(CO)nc1", "product": "CN(C)c1[c]nc(CO)nc1 + [H]", "bond_dissociation_enthalpy_kj_per_mol": 435.5}
{"substituent": "methoxy", "molecule": "COc1cnc(CO)nc1", "product": "COc1[c]nc(CO)nc1 + [H]", "bond_dissociation_enthalpy_kj_per_mol": 441.4}
{"substituent": "hydroxy", "molecule": "OCc1ncc(O)cn1", "product": "OCc1n[c]c(O)cn1 + [H]", "bond_dissociation_enthalpy_kj_per_mol": 442.0}
{"substituent": "acetyl", "molecule": "CC(=O)c1cnc(CO)nc1", "product": "CC(=O)c1[c]nc(CO)nc1 + [H]", "bond_dissociation_enthalpy_kj_per_mol": 442.8}
{"substituent": "methylthio", "molecule": "CSc1cnc(CO)nc1", "product": "CSc1[c]nc(CO)nc1 + [H]", "bond_dissociation_enthalpy_kj_per_mol": 443.6}
{"substituent": "cyclopropyl", "molecule": "OCc1ncc(C2CC2)cn1", "product": "OCc1n[c]c(C2CC2)cn1 + [H]", "bond_dissociation_enthalpy_kj_per_mol": 444.2}
{"substituent": "ethyl", "molecule": "CCc1cnc(CO)nc1", "product": "CCc1[c]nc(CO)nc1 + [H]", "bond_dissociation_enthalpy_kj_per_mol": 444.3}
{"substituent": "methyl", "molecule": "Cc1cnc(CO)nc1", "product": "Cc1[c]nc(CO)nc1 + [H]", "bond_dissociation_enthalpy_kj_per_mol": 444.3}
{"substituent": "aminomethyl", "molecule": "NCc1cnc(CO)nc1", "product": "NCc1[c]nc(CO)nc1 + [H]", "bond_dissociation_enthalpy_kj_per_mol": 444.5}
{"substituent": "phenyl", "molecule": "OCc1ncc(-c2ccccc2)cn1", "product": "OCc1n[c]c(-c2ccccc2)cn1 + [H]", "bond_dissociation_enthalpy_kj_per_mol": 445.0}
{"substituent": "mercapto", "molecule": "OCc1ncc(S)cn1", "product": "OCc1n[c]c(S)cn1 + [H]", "bond_dissociation_enthalpy_kj_per_mol": 445.7}
{"substituent": "H", "molecule": "OCc1ncccn1", "product": "OCc1n[c]ccn1 + [H]", "bond_dissociation_enthalpy_kj_per_mol": 447.0}
{"substituent": "formyl", "molecule": "O=Cc1cnc(CO)nc1", "product": "O=Cc1[c]nc(CO)nc1 + [H]", "bond_dissociation_enthalpy_kj_per_mol": 447.3}
{"substituent": "trifluoromethyl", "molecule": "OCc1ncc(C(F)(F)F)cn1", "product": "OCc1n[c]c(C(F)(F)F)cn1 + [H]", "bond_dissociation_enthalpy_kj_per_mol": 450.3}
{"substituent": "fluoro", "molecule": "OCc1ncc(F)cn1", "product": "OCc1n[c]c(F)cn1 + [H]", "bond_dissociation_enthalpy_kj_per_mol": 450.7}
{"substituent": "ethynyl", "molecule": "C#Cc1cnc(CO)nc1", "product": "C#Cc1[c]nc(CO)nc1 + [H]", "bond_dissociation_enthalpy_kj_per_mol": 451.2}
{"substituent": "methoxycarbonyl", "molecule": "COC(=O)c1cnc(CO)nc1", "product": "COC(=O)c1[c]nc(CO)nc1 + [H]", "bond_dissociation_enthalpy_kj_per_mol": 451.5}
{"substituent": "bromo", "molecule": "OCc1ncc(Br)cn1", "product": "OCc1n[c]c(Br)cn1 + [H]", "bond_dissociation_enthalpy_kj_per_mol": 452.0}
{"substituent": "cyano", "molecule": "N#Cc1cnc(CO)nc1", "product": "N#Cc1[c]nc(CO)nc1 + [H]", "bond_dissociation_enthalpy_kj_per_mol": 452.9}
{"substituent": "nitro", "molecule": "O=[N+]([O-])c1cnc(CO)nc1", "product": "O=[N+]([O-])c1[c]nc(CO)nc1 + [H]", "bond_dissociation_enthalpy_kj_per_mol": 456.8}

{"substituent": "dimethylamino", "molecule": "CN(C)c1ccc2cccc(C#N)c2c1", "product": "CN(C)c1ccc2[c]ccc(C#N)c2c1 + [H]", "bond_dissociation_enthalpy_kj_per_mol": 473.0}
{"substituent": "amino", "molecule": "N#Cc1cccc2ccc(N)cc12", "product": "N#Cc1cc[c]c2ccc(N)cc12 + [H]", "bond_dissociation_enthalpy_kj_per_mol": 473.3}
{"substituent": "cyclopropyl", "molecule": "N#Cc1cccc2ccc(C3CC3)cc12", "product": "N#Cc1cc[c]c2ccc(C3CC3)cc12 + [H]", "bond_dissociation_enthalpy_kj_per_mol": 473.8}
{"substituent": "methyl", "molecule": "Cc1ccc2cccc(C#N)c2c1", "product": "Cc1ccc2[c]ccc(C#N)c2c1 + [H]", "bond_dissociation_enthalpy_kj_per_mol": 474.0}
{"substituent": "isopropyl", "molecule": "CC(C)c1ccc2cccc(C#N)c2c1", "product": "CC(C)c1ccc2[c]ccc(C#N)c2c1 + [H]", "bond_dissociation_enthalpy_kj_per_mol": 474.0}
{"substituent": "ethyl", "molecule": "CCc1ccc2cccc(C#N)c2c1", "product": "CCc1ccc2[c]ccc(C#N)c2c1 + [H]", "bond_dissociation_enthalpy_kj_per_mol": 474.0}
{"substituent": "methylthio", "molecule": "CSc1ccc2cccc(C#N)c2c1", "product": "CSc1ccc2[c]ccc(C#N)c2c1 + [H]", "bond_dissociation_enthalpy_kj_per_mol": 474.2}
{"substituent": "phenyl", "molecule": "N#Cc1cccc2ccc(-c3ccccc3)cc12", "product": "N#Cc1cc[c]c2ccc(-c3ccccc3)cc12 + [H]", "bond_dissociation_enthalpy_kj_per_mol": 474.2}
{"substituent": "H", "molecule": "1-cyanonaphthalene, N#Cc1cccc2ccccc12", "product": "N#Cc1cc[c]c2ccccc12 + [H]", "bond_dissociation_enthalpy_kj_per_mol": 474.2}
{"substituent": "vinyl", "molecule": "C=Cc1ccc2cccc(C#N)c2c1", "product": "C=Cc1ccc2[c]ccc(C#N)c2c1 + [H]", "bond_dissociation_enthalpy_kj_per_mol": 474.4}
{"substituent": "hydroxymethyl", "molecule": "N#Cc1cccc2ccc(CO)cc12", "product": "N#Cc1cc[c]c2ccc(CO)cc12 + [H]", "bond_dissociation_enthalpy_kj_per_mol": 474.5}
{"substituent": "mercapto", "molecule": "N#Cc1cccc2ccc(S)cc12", "product": "N#Cc1cc[c]c2ccc(S)cc12 + [H]", "bond_dissociation_enthalpy_kj_per_mol": 474.5}
{"substituent": "ethynyl", "molecule": "C#Cc1ccc2cccc(C#N)c2c1", "product": "C#Cc1ccc2[c]ccc(C#N)c2c1 + [H]", "bond_dissociation_enthalpy_kj_per_mol": 474.9}
{"substituent": "chloro", "molecule": "N#Cc1cccc2ccc(Cl)cc12", "product": "N#Cc1cc[c]c2ccc(Cl)cc12 + [H]", "bond_dissociation_enthalpy_kj_per_mol": 475.0}
{"substituent": "methoxycarbonyl", "molecule": "COC(=O)c1ccc2cccc(C#N)c2c1", "product": "COC(=O)c1ccc2[c]ccc(C#N)c2c1 + [H]", "bond_dissociation_enthalpy_kj_per_mol": 475.0}
{"substituent": "acetyl", "molecule": "CC(=O)c1ccc2cccc(C#N)c2c1", "product": "CC(=O)c1ccc2[c]ccc(C#N)c2c1 + [H]", "bond_dissociation_enthalpy_kj_per_mol": 475.2}
{"substituent": "carboxy", "molecule": "N#Cc1cccc2ccc(C(=O)O)cc12", "product": "N#Cc1cc[c]c2ccc(C(=O)O)cc12 + [H]", "bond_dissociation_enthalpy_kj_per_mol": 475.3}
{"substituent": "formyl", "molecule": "N#Cc1cccc2ccc(C=O)cc12", "product": "N#Cc1cc[c]c2ccc(C=O)cc12 + [H]", "bond_dissociation_enthalpy_kj_per_mol": 475.4}
{"substituent": "trifluoromethyl", "molecule": "N#Cc1cccc2ccc(C(F)(F)F)cc12", "product": "N#Cc1cc[c]c2ccc(C(F)(F)F)cc12 + [H]", "bond_dissociation_enthalpy_kj_per_mol": 475.7}
{"substituent": "nitro", "molecule": "N#Cc1cccc2ccc([N+](=O)[O-])cc12", "product": "N#Cc1cc[c]c2ccc([N+](=O)[O-])cc12 + [H]", "bond_dissociation_enthalpy_kj_per_mol": 476.2}

### Proton affinity

{"substituent": "trifluoromethyl", "molecule": "CC(C)c1cccnc1C(F)(F)F", "product": "CC(C)c1ccc[nH+]c1C(F)(F)F", "proton_affinity_kj_per_mol": 915.4}
{"substituent": "nitroamino", "molecule": "CC(C)c1cccnc1N[N+](=O)[O-]", "product": "CC(C)c1ccc[nH+]c1N[N+](=O)[O-]", "proton_affinity_kj_per_mol": 921.0}
{"substituent": "methylsulfonyloxy", "molecule": "CC(C)c1cccnc1OS(C)(=O)=O", "product": "CC(C)c1ccc[nH+]c1OS(C)(=O)=O", "proton_affinity_kj_per_mol": 925.3}
{"substituent": "hydroxy", "molecule": "CC(C)c1cccnc1O", "product": "CC(C)c1ccc[nH+]c1O", "proton_affinity_kj_per_mol": 934.9}
{"substituent": "phosphonooxy", "molecule": "CC(C)c1cccnc1OP(=O)(O)O", "product": "CC(C)c1ccc[nH+]c1OP(=O)(O)O", "proton_affinity_kj_per_mol": 935.1}
{"substituent": "mercapto", "molecule": "CC(C)c1cccnc1S", "product": "CC(C)c1ccc[nH+]c1S", "proton_affinity_kj_per_mol": 935.2}
{"substituent": "methoxy", "molecule": "COc1ncccc1C(C)C", "product": "COc1[nH+]cccc1C(C)C", "proton_affinity_kj_per_mol": 938.3}
{"substituent": "carbamoyl", "molecule": "CC(C)c1cccnc1C(N)=O", "product": "CC(C)c1ccc[nH+]c1C(N)=O", "proton_affinity_kj_per_mol": 938.7}
{"substituent": "H", "molecule": "3-isopropylpyridine, CC(C)c1cccnc1", "product": "CC(C)c1ccc[nH+]c1", "proton_affinity_kj_per_mol": 950.1}
{"substituent": "chloromethyl", "molecule": "CC(C)c1cccnc1CCl", "product": "CC(C)c1ccc[nH+]c1CCl", "proton_affinity_kj_per_mol": 951.0}
{"substituent": "acetoxy", "molecule": "CC(=O)Oc1ncccc1C(C)C", "product": "CC(=O)Oc1[nH+]cccc1C(C)C", "proton_affinity_kj_per_mol": 952.5}
{"substituent": "phenoxy", "molecule": "CC(C)c1cccnc1Oc1ccccc1", "product": "CC(C)c1ccc[nH+]c1Oc1ccccc1", "proton_affinity_kj_per_mol": 962.2}
{"substituent": "vinyl", "molecule": "C=Cc1ncccc1C(C)C", "product": "C=Cc1[nH+]cccc1C(C)C", "proton_affinity_kj_per_mol": 963.7}
{"substituent": "methyl", "molecule": "Cc1ncccc1C(C)C", "product": "Cc1[nH+]cccc1C(C)C", "proton_affinity_kj_per_mol": 966.7}
{"substituent": "ethyl", "molecule": "CCc1ncccc1C(C)C", "product": "CCc1[nH+]cccc1C(C)C", "proton_affinity_kj_per_mol": 972.0}
{"substituent": "dimethylamino", "molecule": "CC(C)c1cccnc1N(C)C", "product": "CC(C)c1ccc[nH+]c1N(C)C", "proton_affinity_kj_per_mol": 975.1}
{"substituent": "dimethoxyphosphoryl", "molecule": "COP(=O)(OC)c1ncccc1C(C)C", "product": "COP(=O)(OC)c1[nH+]cccc1C(C)C", "proton_affinity_kj_per_mol": 976.7}
{"substituent": "2-hydroxyethyl", "molecule": "CC(C)c1cccnc1CCO", "product": "CC(C)c1ccc[nH+]c1CCO", "proton_affinity_kj_per_mol": 984.5}
{"substituent": "4-aminophenyl", "molecule": "CC(C)c1cccnc1-c1ccc(N)cc1", "product": "CC(C)c1ccc[nH+]c1-c1ccc(N)cc1", "proton_affinity_kj_per_mol": 997.0}
{"substituent": "aminomethyl", "molecule": "CC(C)c1cccnc1CN", "product": "CC(C)c1ccc[nH+]c1CN", "proton_affinity_kj_per_mol": 999.0}